Conformers of C=CO[C@@H](/C=C\C(=O)O)CC (calculated, gas phase, atoms numbered as in the SMILES, hydrogens last, from a machine-learned potential, ±0.1 kcal/mol):

conformer: shape, ΔE (kcal/mol)
- 1: C1-C2-O3-C4 -1°; C2-O3-C4-C5 74°; O3-C4-C5-C6 -159°; C5-C6-C7-O8 -6°; C6-C7-O9-H18 180°, 0.00
- 2: C1-C2-O3-C4 -166°; C2-O3-C4-C5 75°; O3-C4-C5-C6 -154°; C5-C6-C7-O8 -8°; C6-C7-O9-H18 180°, 1.67
- 3: C1-C2-O3-C4 1°; C2-O3-C4-C5 76°; O3-C4-C5-C6 -144°; C5-C6-C7-O8 -174°; C6-C7-O9-H18 180°, 2.28
- 4: C1-C2-O3-C4 162°; C2-O3-C4-C5 164°; O3-C4-C5-C6 -156°; C5-C6-C7-O8 -5°; C6-C7-O9-H18 -180°, 2.37